**Bond dissociation enthalpies, computed (isolated molecules, 298.15 K, some bonds left out, ±0.02 eV)**

CCCC(COC)C(F)(F)F

bond: radicals formed; bond dissociation enthalpy (eV)
C-C: methyl radical, [CH3] + [CH2]CC(COC)C(F)(F)F; 3.894
C-C: ethyl radical, [CH2]C + [CH2]C(COC)C(F)(F)F; 3.841
C-C: [CH2]CC + COC[CH]C(F)(F)F; 3.934
C-C: CCC[CH]C(F)(F)F + [CH2]OC; 3.722
C-O: [CH2]C(CCC)C(F)(F)F + methoxy radical, C[O]; 3.687
C-O: CCCC(C[O])C(F)(F)F + methyl radical, [CH3]; 3.638
C-C: CCC[CH]COC + F[C](F)F; 4.303
C-F: CCCC(COC)[C](F)F + fluorine atom, [F]; 5.505
C-H: [CH2]CCC(COC)C(F)(F)F + hydrogen atom, [H]; 4.411
C-H: C[CH]CC(COC)C(F)(F)F + hydrogen atom, [H]; 4.285
C-H: CC[CH]C(COC)C(F)(F)F + hydrogen atom, [H]; 4.290
C-H: CCC[C](COC)C(F)(F)F + hydrogen atom, [H]; 4.295
C-H: CCCC([CH]OC)C(F)(F)F + hydrogen atom, [H]; 4.088
C-H: [CH2]OCC(CCC)C(F)(F)F + hydrogen atom, [H]; 4.194

N#CC1CN(C=O)CCO1

C-C: [C]#N + O=CN1C[CH]OCC1; 4.937
C-N: N#CC1C[N]CCO1 + formyl radical, [CH]=O; 4.063
C-H: N#C[C]1CN(C=O)CCO1 + hydrogen atom, [H]; 3.881
C-H: N#CC1[CH]N(C=O)CCO1 + hydrogen atom, [H]; 4.107
C-H: N#CC1CN([C]=O)CCO1 + hydrogen atom, [H]; 4.108
C-H: N#CC1CN(C=O)[CH]CO1 + hydrogen atom, [H]; 4.120
C-H: N#CC1CN(C=O)C[CH]O1 + hydrogen atom, [H]; 4.288

C=Cc1ccc(C#N)cn1

C-C: vinyl radical, [CH]=C + N#Cc1cc[c]nc1; 4.932
C-C: C=Cc1cc[c]cn1 + [C]#N; 5.798
C-H: [CH]=Cc1ccc(C#N)cn1 + hydrogen atom, [H]; 4.836
C-H: C=[C]c1ccc(C#N)cn1 + hydrogen atom, [H]; 4.567
C-H: C=Cc1[c]cc(C#N)cn1 + hydrogen atom, [H]; 4.925
C-H: C=Cc1c[c]c(C#N)cn1 + hydrogen atom, [H]; 4.938
C-H: C=Cc1ccc(C#N)[c]n1 + hydrogen atom, [H]; 4.686

C=CCC#CCCO

C-C: vinyl radical, [CH]=C + [CH2]C#CCCO; 3.876
C-C: allyl radical, [CH2]C=C + [C]#CCCO; 4.758
C-C: [C]#CCC=C + [CH2]CO; 5.471
C-C: [CH2]C#CCC=C + [CH2]O; 3.328
C-O: [CH2]CC#CCC=C + hydroxyl radical, [OH]; 4.179
C-H: [CH]=CCC#CCCO + hydrogen atom, [H]; 4.835
C-H: C=[C]CC#CCCO + hydrogen atom, [H]; 4.734
C-H: C=C[CH]C#CCCO + hydrogen atom, [H]; 3.414
C-H: C=CCC#C[CH]CO + hydrogen atom, [H]; 3.928
C-H: C=CCC#CC[CH]O + hydrogen atom, [H]; 4.146
O-H: C=CCC#CCC[O] + hydrogen atom, [H]; 4.602

COC(=O)CC(=O)Nc1cccc(S)c1

C-O: methyl radical, [CH3] + [O]C(=O)CC(=O)Nc1cccc(S)c1; 3.934
C-O: methoxy radical, C[O] + O=[C]CC(=O)Nc1cccc(S)c1; 4.431
C-C: CO[C]=O + [CH2]C(=O)Nc1cccc(S)c1; 3.939
C-C: [CH2]C(=O)OC + O=[C]Nc1cccc(S)c1; 3.688
C-N: COC(=O)C[C]=O + [NH]c1cccc(S)c1; 3.804
C-N: COC(=O)CC([NH])=O + Sc1c[c]ccc1; 4.918
C-S: COC(=O)CC(=O)Nc1c[c]ccc1 + sulfanyl radical, [SH]; 3.816
C-H: [CH2]OC(=O)CC(=O)Nc1cccc(S)c1 + hydrogen atom, [H]; 4.344
C-H: COC(=O)[CH]C(=O)Nc1cccc(S)c1 + hydrogen atom, [H]; 3.997
N-H: COC(=O)CC(=O)[N]c1cccc(S)c1 + hydrogen atom, [H]; 4.339
C-H: COC(=O)CC(=O)Nc1[c]ccc(S)c1 + hydrogen atom, [H]; 4.952
C-H: COC(=O)CC(=O)Nc1c[c]cc(S)c1 + hydrogen atom, [H]; 4.894
C-H: COC(=O)CC(=O)Nc1cc[c]c(S)c1 + hydrogen atom, [H]; 4.946
S-H: COC(=O)CC(=O)Nc1cccc([S])c1 + hydrogen atom, [H]; 3.506
C-H: COC(=O)CC(=O)Nc1[c]c(S)ccc1 + hydrogen atom, [H]; 4.904

O=C(Br)Cc1ccc(Cl)cc1

C-Br: O=[C]Cc1ccc(Cl)cc1 + bromine atom, [Br]; 3.009
C-C: [CH2]C(=O)Br + Clc1cc[c]cc1; 4.259
C-Cl: O=C(Br)Cc1cc[c]cc1 + chlorine atom, [Cl]; 4.202
C-H: O=C(Br)[CH]c1ccc(Cl)cc1 + hydrogen atom, [H]; 3.602
C-H: O=C(Br)Cc1[c]cc(Cl)cc1 + hydrogen atom, [H]; 4.913
C-H: O=C(Br)Cc1c[c]c(Cl)cc1 + hydrogen atom, [H]; 4.975

Cc1ccc(CC(=O)C=[N+]=[N-])cc1

C-C: methyl radical, [CH3] + [N-]=[N+]=CC(=O)Cc1cc[c]cc1; 4.494
C-C: Cc1cc[c]cc1 + [CH2]C(=O)C=[N+]=[N-]; 4.265
C-C: [CH2]c1ccc(C)cc1 + [N-]=[N+]=C[C]=O; 3.109
C-C: Cc1ccc(C[C]=O)cc1 + [CH]=[N+]=[N-]; 3.897
C-H: [CH2]c1ccc(CC(=O)C=[N+]=[N-])cc1 + hydrogen atom, [H]; 3.882
C-H: Cc1[c]cc(CC(=O)C=[N+]=[N-])cc1 + hydrogen atom, [H]; 4.896
C-H: Cc1c[c]c(CC(=O)C=[N+]=[N-])cc1 + hydrogen atom, [H]; 4.883
C-H: Cc1ccc([CH]C(=O)C=[N+]=[N-])cc1 + hydrogen atom, [H]; 3.621
C-H: Cc1ccc(CC(=O)[C]=[N+]=[N-])cc1 + hydrogen atom, [H]; 4.540

CC(C)CNCCN

C-C: methyl radical, [CH3] + C[CH]CNCCN; 3.852
C-C: isopropyl radical, C[CH]C + [CH2]NCCN; 3.459
C-N: [CH2]C(C)C + [NH]CCN; 3.581
C-N: CC(C)C[NH] + [CH2]CN; 3.616
C-C: [CH2]NCC(C)C + [CH2]N; 3.269
C-N: [CH2]CNCC(C)C + amino radical, [NH2]; 3.759
C-H: [CH2]C(C)CNCCN + hydrogen atom, [H]; 4.407
C-H: C[C](C)CNCCN + hydrogen atom, [H]; 4.236
C-H: CC(C)[CH]NCCN + hydrogen atom, [H]; 4.018
N-H: CC(C)C[N]CCN + hydrogen atom, [H]; 4.042
C-H: CC(C)CN[CH]CN + hydrogen atom, [H]; 3.903
C-H: CC(C)CNC[CH]N + hydrogen atom, [H]; 3.981
N-H: CC(C)CNCC[NH] + hydrogen atom, [H]; 4.336